## Reaction thermochemistry (calculated, gas phase, 298.15 K, machine-learned potential, ±3 kJ/mol)

reaction,ΔH (kJ/mol),Gibbs energy of reaction (kJ/mol)
COC(=O)C=C[Si](C)(C)C + C = CC=C[Si](C)(C)C + COC=O,40,30
COC(=O)C=C[Si](C)(C)C + [H][H] = COC(=O)CC[Si](C)(C)C,-116,-77
COC(=O)C=C[Si](C)(C)C + ClCl = COC(=O)C=C[Si](C)(C)CCl + Cl,-106,-100
COC(=O)C=C[Si](C)(C)C + BrBr = COC(=O)C(Br)C(Br)[Si](C)(C)C,-100,-49